**Conformers of O=[N+]([O-])Cc1cccc(C(F)F)c1, calculated (isolated molecules, atoms numbered as in the SMILES, hydrogens last, from a machine-learned potential, ±0.4 kJ/mol)**

| conformer | shape | energy above the lowest (kJ/mol) |
| --- | --- | --- |
| 1 | O1-N2-C4-C5 88°; N2-C4-C5-C6 89°; C8-C9-C10-F11 151° | 0.0 |
| 2 | O1-N2-C4-C5 -87°; N2-C4-C5-C6 85°; C8-C9-C10-F11 -154° | 1.6 |